Torsional energies of C[S@@](=O)CC=S (computed, isolated molecules, the rest relaxed at each angle, atoms numbered as in the SMILES, hydrogens last, ±0.4 kJ/mol):

C1-S2-C4-C5 angle (degrees): energy (kJ/mol)
-150: 4.9
-120: 14.5
-90: 11.0
-60: 4.6
-30: 9.6
0: 15.9
30: 9.5
60: 1.3
90: 1.1
120: 9.6
150: 7.2
180: 0.4